A molecule relaxed and distorted, calculated positions (nm). Atoms in the order of the SMILES, hydrogens last

# C[S@@](=O)[C@H]1C=C(C2CC2)C1

39.4 kJ/mol higher:
Positions:
C1 -0.1579 -0.1924 0.2720
S2 0.0059 -0.1424 0.2191
O3 0.0925 -0.2567 0.2380
C4 -0.0306 -0.1273 0.0462
C5 -0.1117 -0.0106 0.0059
C6 -0.0094 0.0525 -0.0593
C7 -0.0009 0.1740 -0.1360
C8 0.0944 0.1770 -0.2542
C9 0.1320 0.2432 -0.1320
C10 0.0876 -0.0598 -0.0306
H11 -0.1581 -0.2086 0.3814
H12 -0.2321 -0.1130 0.2486
H13 -0.1808 -0.2839 0.2235
H14 -0.0635 -0.2318 0.0146
H15 -0.2168 0.0192 0.0217
H16 -0.0889 0.2387 -0.1425
H17 0.1417 0.0821 -0.2820
H18 0.0615 0.2360 -0.3440
H19 0.1271 0.3541 -0.1302
H20 0.2118 0.2066 -0.0718
H21 0.1693 -0.0312 0.0258
H22 0.1205 -0.1193 -0.1188

Relaxed:
Positions:
C1 -0.1580 -0.1922 0.2719
S2 0.0068 -0.1412 0.2217
O3 0.0947 -0.2594 0.2397
C4 -0.0301 -0.1292 0.0457
C5 -0.1142 -0.0107 0.0051
C6 -0.0137 0.0499 -0.0607
C7 0.0002 0.1744 -0.1358
C8 0.0920 0.1768 -0.2558
C9 0.1322 0.2479 -0.1307
C10 0.0863 -0.0605 -0.0320
H11 -0.1546 -0.2096 0.3791
H12 -0.2293 -0.1132 0.2490
H13 -0.1829 -0.2845 0.2198
H14 -0.0587 -0.2289 0.0120
H15 -0.2177 0.0147 0.0230
H16 -0.0889 0.2352 -0.1418
H17 0.1433 0.0850 -0.2803
H18 0.0609 0.2359 -0.3405
H19 0.1285 0.3556 -0.1297
H20 0.2105 0.2040 -0.0707
H21 0.1720 -0.0334 0.0298
H22 0.1206 -0.1170 -0.1186